**Computed enthalpies of homolysis (gas phase, 298.15 K, some bonds left out, ±3 kJ/mol)**

C=CCS(=O)(=O)C1CCSc2nnc(C)c(S)c2C1C(C)=O:

bond	radicals formed	enthalpy of homolysis (kJ/mol)
C-C	[CH]=C + [CH2]S(=O)(=O)C1CCSc2nnc(C)c(S)c2C1C(C)=O	433.2
C-S	[CH2]C=C + CC(=O)C1c2c(nnc(C)c2S)SCCC1[S](=O)=O	246.3
C-S	C=CC[S](=O)=O + CC(=O)C1[CH]CCSc2nnc(C)c(S)c21	305.2
C-C	C=CCS(=O)(=O)C1CCSc2nn[c]c(S)c2C1C(C)=O + [CH3]	430.3
C-S	C=CCS(=O)(=O)C1CCSc2nnc(C)[c]c2C1C(C)=O + [SH]	372.2
C-C	C=CCS(=O)(=O)C1[CH]c2c(nnc(C)c2S)SCC1 + C[C]=O	299.2
C-C	C=CCS(=O)(=O)C1CCSc2nnc(C)c(S)c2C1[C]=O + [CH3]	370.2
C-H	[CH]=CCS(=O)(=O)C1CCSc2nnc(C)c(S)c2C1C(C)=O + [H]	468.3
C-H	C=[C]CS(=O)(=O)C1CCSc2nnc(C)c(S)c2C1C(C)=O + [H]	460.8
C-H	C=C[CH]S(=O)(=O)C1CCSc2nnc(C)c(S)c2C1C(C)=O + [H]	365.5
C-H	C=CCS(=O)(=O)[C]1CCSc2nnc(C)c(S)c2C1C(C)=O + [H]	394.6
C-H	C=CCS(=O)(=O)C1[CH]CSc2nnc(C)c(S)c2C1C(C)=O + [H]	412.1
C-H	C=CCS(=O)(=O)C1C[CH]Sc2nnc(C)c(S)c2C1C(C)=O + [H]	387.2
C-H	[CH2]c1nnc2c(c1S)C(C(C)=O)C(S(=O)(=O)CC=C)CCS2 + [H]	383.7
S-H	C=CCS(=O)(=O)C1CCSc2nnc(C)c([S])c2C1C(C)=O + [H]	353.5
C-H	C=CCS(=O)(=O)C1CCSc2nnc(C)c(S)c2[C]1C(C)=O + [H]	362.1
C-H	[CH2]C(=O)C1c2c(nnc(C)c2S)SCCC1S(=O)(=O)CC=C + [H]	414.3

C=CCS(=O)(=O)c1cccc(NCC2CCCS2)c1S(N)(=O)=O:

bond	radicals formed	enthalpy of homolysis (kJ/mol)
C-C	[CH]=C + [CH2]S(=O)(=O)c1cccc(NCC2CCCS2)c1S(N)(=O)=O	433.2
C-S	[CH2]C=C + NS(=O)(=O)c1c(NCC2CCCS2)cccc1[S](=O)=O	237.8
C-S	C=CC[S](=O)=O + NS(=O)(=O)c1[c]cccc1NCC1CCCS1	334.7
C-N	C=CCS(=O)(=O)c1ccc[c]c1S(N)(=O)=O + [NH]CC1CCCS1	427.9
C-N	C=CCS(=O)(=O)c1cccc([NH])c1S(N)(=O)=O + [CH2]C1CCCS1	331.7
C-C	[CH2]Nc1cccc(S(=O)(=O)CC=C)c1S(N)(=O)=O + [CH]1CCCS1	308.9
C-S	C=CCS(=O)(=O)c1[c]c(NCC2CCCS2)ccc1 + N[S](=O)=O	349.2
N-S	C=CCS(=O)(=O)c1cccc(NCC2CCCS2)c1[S](=O)=O + [NH2]	332.4
C-H	[CH]=CCS(=O)(=O)c1cccc(NCC2CCCS2)c1S(N)(=O)=O + [H]	469.1
C-H	C=[C]CS(=O)(=O)c1cccc(NCC2CCCS2)c1S(N)(=O)=O + [H]	461.9
C-H	C=C[CH]S(=O)(=O)c1cccc(NCC2CCCS2)c1S(N)(=O)=O + [H]	366.3
C-H	C=CCS(=O)(=O)c1[c]ccc(NCC2CCCS2)c1S(N)(=O)=O + [H]	479.1
C-H	C=CCS(=O)(=O)c1c[c]cc(NCC2CCCS2)c1S(N)(=O)=O + [H]	471.7
C-H	C=CCS(=O)(=O)c1cc[c]c(NCC2CCCS2)c1S(N)(=O)=O + [H]	467.3
N-H	C=CCS(=O)(=O)c1cccc([N]CC2CCCS2)c1S(N)(=O)=O + [H]	410.9
C-H	C=CCS(=O)(=O)c1cccc(N[CH]C2CCCS2)c1S(N)(=O)=O + [H]	386.6
C-H	C=CCS(=O)(=O)c1cccc(NC[C]2CCCS2)c1S(N)(=O)=O + [H]	379.3
C-H	C=CCS(=O)(=O)c1cccc(NCC2[CH]CCS2)c1S(N)(=O)=O + [H]	411.4
C-H	C=CCS(=O)(=O)c1cccc(NCC2C[CH]CS2)c1S(N)(=O)=O + [H]	411.6
C-H	C=CCS(=O)(=O)c1cccc(NCC2CC[CH]S2)c1S(N)(=O)=O + [H]	384.4
N-H	C=CCS(=O)(=O)c1cccc(NCC2CCCS2)c1S([NH])(=O)=O + [H]	457.1

C=CCSC(Br)Sc1ccon1:

bond	radicals formed	enthalpy of homolysis (kJ/mol)
C-C	[CH]=C + [CH2]SC(Br)Sc1ccon1	400.2
C-S	[CH2]C=C + [S]C(Br)Sc1ccon1	257.4
C-S	C=CC[S] + Br[CH]Sc1ccon1	287.5
C-Br	C=CCS[CH]Sc1ccon1 + [Br]	242.9
C-S	C=CCS[CH]Br + [S]c1ccon1	260.4
C-S	C=CCSC([S])Br + [c]1ccon1	375.1
C-H	[CH]=CCSC(Br)Sc1ccon1 + [H]	468.8
C-H	C=[C]CSC(Br)Sc1ccon1 + [H]	458.1
C-H	C=C[CH]SC(Br)Sc1ccon1 + [H]	356.1
C-H	C=CCS[C](Br)Sc1ccon1 + [H]	373.1
C-H	C=CCSC(Br)Sc1[c]con1 + [H]	510.5
C-H	C=CCSC(Br)Sc1c[c]on1 + [H]	495.6

C=CCSc1conn1:

bond	radicals formed	enthalpy of homolysis (kJ/mol)
C-C	[CH]=C + [CH2]Sc1conn1	405.1
C-S	C=CC[S] + [c]1conn1	405.4
C-H	[CH]=CCSc1conn1 + [H]	468.7
C-H	C=[C]CSc1conn1 + [H]	454.0
C-H	C=C[CH]Sc1conn1 + [H]	354.0